Computed bonds broken and formed (gas phase, 298.15 K, bond dissociation enthalpies in kJ/mol, from a machine-learned potential, ±2 kJ/mol):

CCCC(=O)NCC=O + Cl (hydrogen chloride) -> O=CCCl + CCCC(N)=O: ΔH 27 kJ/mol
  broken: C-N in CCCC(=O)NCC=O 376, Cl-H in Cl (hydrogen chloride) 431
  formed: C-Cl in O=CCCl 312, N-H in CCCC(N)=O 468

CCCNC(=O)CC#N + F (hydrogen fluoride) -> N#CCF + CCCNC=O: ΔH 100 kJ/mol
  broken: C-C in CCCNC(=O)CC#N 337, F-H in F (hydrogen fluoride) 570
  formed: C-F in N#CCF 413, C-H in CCCNC=O 394

CCNC(=O)CC + O (water) -> CCC(=O)NCCO + [H][H] (hydrogen): ΔH 83 kJ/mol
  broken: C-H in CCNC(=O)CC 428, O-H in O (water) 496
  formed: C-O in CCC(=O)NCCO 406, H-H in [H][H] (hydrogen) 435

CCNC(=O)CC(C)=O + BrBr (bromine) -> CC(=O)Br + CCNC(=O)CBr: ΔH -37 kJ/mol
  broken: C-C in CCNC(=O)CC(C)=O 340, Br-Br in BrBr (bromine) 192
  formed: C-Br in CC(=O)Br 290, C-Br in CCNC(=O)CBr 279

CCNC(=O)CC1CC1 + S (hydrogen sulfide) -> O=C(CC1CC1)NCS + C (methane): ΔH 2 kJ/mol
  broken: C-C in CCNC(=O)CC1CC1 349, S-H in S (hydrogen sulfide) 380
  formed: C-S in O=C(CC1CC1)NCS 289, C-H in C (methane) 438

CCNC(=O)CCO + O (water) -> CCO (ethanol) + NC(=O)CCO: ΔH 35 kJ/mol
  broken: C-N in CCNC(=O)CCO 406, O-H in O (water) 496
  formed: C-O in CCO (ethanol) 393, N-H in NC(=O)CCO 474